Distorted molecules, computed positions (Å) and forces (meV/Å, ±9). Atoms in the order of the SMILES, hydrogens last

## C#CCc1cc(S(C)(=O)=O)no1

Energy above the relaxed shape: 331 meV

Positions:
C1 1.357 -0.309 -4.078
C2 0.951 -1.014 -3.167
C3 0.446 -1.891 -2.150
C4 0.111 -1.068 -0.908
C5 0.202 0.220 -0.583
C6 -0.250 0.296 0.758
S7 -0.446 1.657 1.712
C8 -0.853 0.996 3.338
O9 -1.558 2.441 1.287
O10 0.861 2.296 1.832
N11 -0.598 -0.922 1.192
O12 -0.375 -1.787 0.157
H13 1.772 0.293 -4.838
H14 -0.476 -2.405 -2.492
H15 1.183 -2.636 -1.864
H16 0.537 1.047 -1.191
H17 -0.975 1.866 4.002
H18 -0.037 0.379 3.691
H19 -1.790 0.429 3.254

Forces:
C1 -575 -1163 1600
C2 895 1251 -2231
C3 -1010 295 1272
C4 -206 -1960 -212
C5 272 1588 -147
C6 -316 -3624 -1402
S7 1297 2690 3439
C8 -323 92 -484
O9 -229 -136 -596
O10 -1264 -802 -501
N11 15 1158 348
O12 413 713 -600
H13 45 201 -220
H14 532 198 190
H15 11 -128 -70
H16 -8 -222 25
H17 30 -223 -478
H18 45 -121 -40
H19 374 192 110

## CC(C)C(=O)CC(=O)C#N

Energy above the relaxed shape: 462 meV

Positions:
C1 -0.518 0.591 -1.684
C2 -0.530 -0.669 -0.810
C3 0.038 -1.864 -1.556
C4 0.267 -0.376 0.441
O5 1.427 -0.688 0.577
C6 -0.459 0.366 1.558
C7 0.523 0.947 2.535
O8 0.623 0.636 3.593
C9 1.374 2.023 1.984
N10 1.986 2.891 1.522
H11 -0.922 1.460 -1.166
H12 -1.118 0.424 -2.577
H13 0.501 0.821 -1.994
H14 -1.561 -0.867 -0.504
H15 -0.555 -2.061 -2.449
H16 1.064 -1.667 -1.857
H17 0.037 -2.758 -0.935
H18 -1.102 -0.337 2.087
H19 -1.084 1.158 1.141

Forces:
C1 -29 -5 -32
C2 33 7 -3
C3 -31 -11 -28
C4 -90 32 27
O5 33 -8 14
C6 -134 16 -453
C7 -1092 2498 -9314
O8 963 -3060 10320
C9 333 573 -605
N10 -7 -17 48
H11 5 -2 3
H12 11 1 16
H13 9 0 5
H14 -11 -5 2
H15 13 -1 16
H16 11 -2 2
H17 1 7 -5
H18 1 -6 13
H19 -20 -16 -25